Effects of one substituent, computed (gas phase, 298.15 K, ±2 kJ/mol):

Bond dissociation enthalpy:

| substituent | molecule | product | bond dissociation enthalpy (kJ/mol) |
| --- | --- | --- | --- |
| hydroxymethyl | NCCOC(=O)C(N)CO | NCCOC(=O)[C](N)CO + [H] | 341.6 |
| carbamoyl | NCCOC(=O)C(N)C(N)=O | NCCOC(=O)[C](N)C(N)=O + [H] | 308.0 |
| cyclopropyl | NCCOC(=O)C(N)C1CC1 | NCCOC(=O)[C](N)C1CC1 + [H] | 329.4 |
| mercapto | NCCOC(=O)C(N)S | NCCOC(=O)[C](N)S + [H] | 333.9 |
| cyano | N#CC(N)C(=O)OCCN | N#C[C](N)C(=O)OCCN + [H] | 306.0 |
| chloro | NCCOC(=O)C(N)Cl | NCCOC(=O)[C](N)Cl + [H] | 361.2 |
| benzyl | NCCOC(=O)C(N)Cc1ccccc1 | NCCOC(=O)[C](N)Cc1ccccc1 + [H] | 336.4 |
| bromo | NCCOC(=O)C(N)Br | NCCOC(=O)[C](N)Br + [H] | 369.1 |
| H | NCCOC(=O)CN | N[CH]C(=O)OCCN + [H] | 339.1 |
| methylthio | CSC(N)C(=O)OCCN | CS[C](N)C(=O)OCCN + [H] | 337.7 |
| isopropyl | CC(C)C(N)C(=O)OCCN | CC(C)[C](N)C(=O)OCCN + [H] | 340.7 |
| carboxy | NCCOC(=O)C(N)C(=O)O | NCCOC(=O)[C](N)C(=O)O + [H] | 327.2 |
| acetoxy | CC(=O)OC(N)C(=O)OCCN | CC(=O)O[C](N)C(=O)OCCN + [H] | 366.7 |
| methoxycarbonyl | COC(=O)C(N)C(=O)OCCN | COC(=O)[C](N)C(=O)OCCN + [H] | 308.9 |
| fluoro | NCCOC(=O)C(N)F | NCCOC(=O)[C](N)F + [H] | 370.9 |
| vinyl | C=CC(N)C(=O)OCCN | C=C[C](N)C(=O)OCCN + [H] | 293.3 |
| trifluoromethyl | NCCOC(=O)C(N)C(F)(F)F | NCCOC(=O)[C](N)C(F)(F)F + [H] | 342.6 |
| hydroxy | NCCOC(=O)C(N)O | NCCOC(=O)[C](N)O + [H] | 331.5 |
| dimethylamino | CN(C)C(N)C(=O)OCCN | CN(C)[C](N)C(=O)OCCN + [H] | 330.9 |
| methoxy | COC(N)C(=O)OCCN | CO[C](N)C(=O)OCCN + [H] | 347.6 |
| methyl | CC(N)C(=O)OCCN | C[C](N)C(=O)OCCN + [H] | 333.7 |
| phenyl | NCCOC(=O)C(N)c1ccccc1 | NCCOC(=O)[C](N)c1ccccc1 + [H] | 311.6 |
| ethyl | CCC(N)C(=O)OCCN | CC[C](N)C(=O)OCCN + [H] | 336.4 |
| tert-butyl | CC(C)(C)C(N)C(=O)OCCN | CC(C)(C)[C](N)C(=O)OCCN + [H] | 344.8 |
| aminomethyl | NCCOC(=O)C(N)CN | NCCOC(=O)[C](N)CN + [H] | 330.8 |
| formyl | NCCOC(=O)C(N)C=O | NCCOC(=O)[C](N)C=O + [H] | 293.6 |
| nitro | NCCOC(=O)C(N)[N+](=O)[O-] | NCCOC(=O)[C](N)[N+](=O)[O-] + [H] | 338.5 |
| acetyl | CC(=O)C(N)C(=O)OCCN | CC(=O)[C](N)C(=O)OCCN + [H] | 299.2 |
| amino | NCCOC(=O)C(N)N | NCCOC(=O)[C](N)N + [H] | 315.0 |
| methylsulfonyl | CS(=O)(=O)C(N)C(=O)OCCN | CS(=O)(=O)[C](N)C(=O)OCCN + [H] | 345.0 |
| ethynyl | C#CC(N)C(=O)OCCN | C#C[C](N)C(=O)OCCN + [H] | 299.6 |
| acetamido | CC(=O)NC(N)C(=O)OCCN | CC(=O)N[C](N)C(=O)OCCN + [H] | 339.1 |

| substituent | molecule | product | bond dissociation enthalpy (kJ/mol) |
| --- | --- | --- | --- |
| ethyl | CCc1cncc(CN)c1 | CCc1cn[c]c(CN)c1 + [H] | 447.9 |
| methyl | Cc1cncc(CN)c1 | Cc1cn[c]c(CN)c1 + [H] | 447.0 |
| benzyl | NCc1cncc(Cc2ccccc2)c1 | NCc1[c]ncc(Cc2ccccc2)c1 + [H] | 446.6 |
| isopropyl | CC(C)c1cncc(CN)c1 | CC(C)c1cn[c]c(CN)c1 + [H] | 447.0 |
| acetamido | CC(=O)Nc1cncc(CN)c1 | CC(=O)Nc1cn[c]c(CN)c1 + [H] | 451.7 |
| carbamoyl | NCc1cncc(C(N)=O)c1 | NCc1[c]ncc(C(N)=O)c1 + [H] | 448.2 |
| hydroxymethyl | NCc1cncc(CO)c1 | NCc1[c]ncc(CO)c1 + [H] | 446.0 |
| formyl | NCc1cncc(C=O)c1 | NCc1[c]ncc(C=O)c1 + [H] | 448.1 |
| cyano | N#Cc1cncc(CN)c1 | N#Cc1cn[c]c(CN)c1 + [H] | 449.3 |
| methoxycarbonyl | COC(=O)c1cncc(CN)c1 | COC(=O)c1cn[c]c(CN)c1 + [H] | 447.4 |
| carboxy | NCc1cncc(C(=O)O)c1 | NCc1[c]ncc(C(=O)O)c1 + [H] | 447.4 |
| acetyl | CC(=O)c1cncc(CN)c1 | CC(=O)c1cn[c]c(CN)c1 + [H] | 447.6 |
| methylsulfonyl | CS(=O)(=O)c1cncc(CN)c1 | CS(=O)(=O)c1cn[c]c(CN)c1 + [H] | 447.8 |
| acetoxy | CC(=O)Oc1cncc(CN)c1 | CC(=O)Oc1cn[c]c(CN)c1 + [H] | 449.8 |
| dimethylamino | CN(C)c1cncc(CN)c1 | CN(C)c1cn[c]c(CN)c1 + [H] | 450.6 |
| amino | NCc1cncc(N)c1 | NCc1[c]ncc(N)c1 + [H] | 450.9 |
| mercapto | NCc1cncc(S)c1 | NCc1[c]ncc(S)c1 + [H] | 449.9 |
| methoxy | COc1cncc(CN)c1 | COc1cn[c]c(CN)c1 + [H] | 451.5 |
| trifluoromethyl | NCc1cncc(C(F)(F)F)c1 | NCc1[c]ncc(C(F)(F)F)c1 + [H] | 447.9 |
| bromo | NCc1cncc(Br)c1 | NCc1[c]ncc(Br)c1 + [H] | 449.8 |
| tert-butyl | CC(C)(C)c1cncc(CN)c1 | CC(C)(C)c1cn[c]c(CN)c1 + [H] | 446.3 |
| H | 3-aminomethylpyridine (NCc1cccnc1) | NCc1[c]nccc1 + [H] | 446.6 |
| phenyl | NCc1cncc(-c2ccccc2)c1 | NCc1[c]ncc(-c2ccccc2)c1 + [H] | 448.3 |
| cyclopropyl | NCc1cncc(C2CC2)c1 | NCc1[c]ncc(C2CC2)c1 + [H] | 447.9 |
| chloro | NCc1cncc(Cl)c1 | NCc1[c]ncc(Cl)c1 + [H] | 450.1 |
| vinyl | C=Cc1cncc(CN)c1 | C=Cc1cn[c]c(CN)c1 + [H] | 447.6 |
| nitro | NCc1cncc([N+](=O)[O-])c1 | NCc1[c]ncc([N+](=O)[O-])c1 + [H] | 450.4 |
| fluoro | NCc1cncc(F)c1 | NCc1[c]ncc(F)c1 + [H] | 451.4 |
| ethynyl | C#Cc1cncc(CN)c1 | C#Cc1cn[c]c(CN)c1 + [H] | 448.4 |
| methylthio | CSc1cncc(CN)c1 | CSc1cn[c]c(CN)c1 + [H] | 450.4 |
| hydroxy | NCc1cncc(O)c1 | NCc1[c]ncc(O)c1 + [H] | 451.4 |
| aminomethyl | NCc1cncc(CN)c1 | NCc1[c]ncc(CN)c1 + [H] | 446.2 |

Proton affinity:

| substituent | molecule | product | proton affinity (kJ/mol) |
| --- | --- | --- | --- |
| mercapto | CC(=O)CSCS | CC(=O)C[SH+]CS | 835.8 |
| methyl | CCSCC(C)=O | CC[SH+]CC(C)=O | 852.4 |
| H | CSCC(C)=O | C[SH+]CC(C)=O | 842.6 |
| hydroxymethyl | CC(=O)CSCCO | CC(=O)C[SH+]CCO | 857.6 |
| cyano | CC(=O)CSCC#N | CC(=O)C[SH+]CC#N | 788.3 |
| nitro | CC(=O)CSC[N+](=O)[O-] | CC(=O)C[SH+]C[N+](=O)[O-] | 778.3 |
| trifluoromethyl | CC(=O)CSCC(F)(F)F | CC(=O)C[SH+]CC(F)(F)F | 805.9 |
| acetyl | CC(=O)CSCC(C)=O | CC(=O)C[SH+]CC(C)=O | 842.7 |
| methoxycarbonyl | COC(=O)CSCC(C)=O | COC(=O)C[SH+]CC(C)=O | 846.5 |
| cyclopropyl | CC(=O)CSCC1CC1 | CC(=O)C[SH+]CC1CC1 | 860.7 |
| vinyl | C=CCSCC(C)=O | C=CC[SH+]CC(C)=O | 851.0 |
| methylsulfonyl | CC(=O)CSCS(C)(=O)=O | CC(=O)C[SH+]CS(C)(=O)=O | 817.6 |
| fluoro | CC(=O)CSCF | CC(=O)C[SH+]CF | 809.6 |
| ethynyl | C#CCSCC(C)=O | C#CC[SH+]CC(C)=O | 836.8 |
| acetoxy | CC(=O)CSCOC(C)=O | CC(=O)C[SH+]COC(C)=O | 816.0 |
| chloro | CC(=O)CSCCl | CC(=O)C[SH+]CCl | 811.0 |
| carboxy | CC(=O)CSCC(=O)O | CC(=O)C[SH+]CC(=O)O | 832.3 |
| tert-butyl | CC(=O)CSCC(C)(C)C | CC(=O)C[SH+]CC(C)(C)C | 866.0 |
| formyl | CC(=O)CSCC=O | CC(=O)C[SH+]CC=O | 826.5 |
| ethyl | CCCSCC(C)=O | CCC[SH+]CC(C)=O | 857.4 |
| bromo | CC(=O)CSCBr | CC(=O)C[SH+]CBr | 812.9 |
| isopropyl | CC(=O)CSCC(C)C | CC(=O)C[SH+]CC(C)C | 860.8 |
| methylthio | CSCSCC(C)=O | CSC[SH+]CC(C)=O | 846.7 |
| hydroxy | CC(=O)CSCO | CC(=O)C[SH+]CO | 830.3 |
| carbamoyl | CC(=O)CSCC(N)=O | CC(=O)C[SH+]CC(N)=O | 852.2 |
| methoxy | COCSCC(C)=O | COC[SH+]CC(C)=O | 850.0 |
| benzyl | CC(=O)CSCCc1ccccc1 | CC(=O)C[SH+]CCc1ccccc1 | 868.6 |
| phenyl | CC(=O)CSCc1ccccc1 | CC(=O)C[SH+]Cc1ccccc1 | 863.3 |
| acetamido | CC(=O)CSCNC(C)=O | CC(=O)C[SH+]CNC(C)=O | 863.1 |
| aminomethyl | CC(=O)CSCCN | CC(=O)C[SH+]CCN | 850.6 |